# Computed bond lengths and angles (gas phase, atoms numbered as in the SMILES, hydrogens last)

## O/N=C(/B(O)O)[C@@H]1CCCCN1

| bond | length (Å) |
| --- | --- |
| O1-N2 | 1.373 |
| N2=C3 | 1.293 |
| C3-B4 | 1.570 |
| B4-O5 | 1.356 |
| B4-O6 | 1.362 |
| C3-C7 | 1.509 |
| C7-C8 | 1.531 |
| C8-C9 | 1.524 |
| C9-C10 | 1.524 |
| C10-C11 | 1.518 |
| C11-N12 | 1.465 |
| N12-C7 | 1.472 |

| angle | value (degrees) |
| --- | --- |
| O1-N2-C3 | 118.8 |
| N2-C3-B4 | 112.0 |
| N2-C3-C7 | 125.7 |
| B4-C3-C7 | 122.2 |
| C3-B4-O5 | 120.9 |
| C3-B4-O6 | 118.5 |
| O5-B4-O6 | 120.6 |
| C3-C7-C8 | 109.8 |
| C3-C7-N12 | 110.9 |
| C8-C7-N12 | 109.3 |
| C7-C8-C9 | 110.9 |
| C8-C9-C10 | 110.3 |
| C9-C10-C11 | 110.1 |
| C10-C11-N12 | 109.9 |

## O/N=C(\B(O)O)[C@@H]1CCCCN1

| bond | length (Å) |
| --- | --- |
| O1-N2 | 1.415 |
| N2=C3 | 1.283 |
| C3-B4 | 1.590 |
| B4-O5 | 1.364 |
| B4-O6 | 1.351 |
| C3-C7 | 1.512 |
| C7-C8 | 1.533 |
| C8-C9 | 1.526 |
| C9-C10 | 1.525 |
| C10-C11 | 1.526 |
| C11-N12 | 1.461 |
| N12-C7 | 1.463 |

| angle | value (degrees) |
| --- | --- |
| O1-N2-C3 | 113.2 |
| N2-C3-B4 | 125.9 |
| N2-C3-C7 | 112.7 |
| B4-C3-C7 | 121.4 |
| C3-B4-O5 | 116.8 |
| C3-B4-O6 | 124.1 |
| O5-B4-O6 | 119.0 |
| C3-C7-C8 | 111.7 |
| C3-C7-N12 | 109.9 |
| C8-C7-N12 | 113.3 |
| C7-C8-C9 | 109.9 |
| C8-C9-C10 | 110.7 |
| C9-C10-C11 | 110.3 |
| C10-C11-N12 | 113.4 |

## NC[C@@H]1CCc2cc(C#Cc3ccnnc3)cc(O)c2[C@H]1C(F)F

| bond | length (Å) |
| --- | --- |
| N1-C2 | 1.459 |
| C2-C3 | 1.527 |
| C3-C4 | 1.525 |
| C4-C5 | 1.522 |
| C5-C6 | 1.512 |
| C6:C7 | 1.392 |
| C7:C8 | 1.394 |
| C8-C9 | 1.428 |
| C9#C10 | 1.211 |
| C10-C11 | 1.422 |
| C11:C12 | 1.385 |
| C12:C13 | 1.391 |
| C13:N14 | 1.331 |
| N14:N15 | 1.335 |
| N15:C16 | 1.326 |
| C8:C17 | 1.394 |
| C17:C18 | 1.387 |
| C18-O19 | 1.360 |
| C18:C20 | 1.407 |
| C20-C21 | 1.516 |
| C21-C22 | 1.516 |
| C22-F23 | 1.356 |
| C22-F24 | 1.373 |
| C21-C3 | 1.533 |
| C20:C6 | 1.402 |
| C16:C11 | 1.405 |

| angle | value (degrees) |
| --- | --- |
| N1-C2-C3 | 110.0 |
| C2-C3-C4 | 112.1 |
| C2-C3-C21 | 110.4 |
| C4-C3-C21 | 110.3 |
| C3-C4-C5 | 111.3 |
| C4-C5-C6 | 114.2 |
| C5-C6-C7 | 117.6 |
| C5-C6-C20 | 122.0 |
| C7-C6-C20 | 120.2 |
| C6-C7-C8 | 120.8 |
| C7-C8-C9 | 120.4 |
| C7-C8-C17 | 119.5 |
| C9-C8-C17 | 120.1 |
| C8-C9-C10 | 179.6 |

## Cc1ccc(C(=O)O[C@@H](c2nccnn2)[C@@H](O)[Si](C)(C)C)s1

| bond | length (Å) |
| --- | --- |
| C1-C2 | 1.495 |
| C2:C3 | 1.371 |
| C3:C4 | 1.416 |
| C4:C5 | 1.369 |
| C5-C6 | 1.463 |
| C6=O7 | 1.205 |
| C6-O8 | 1.352 |
| O8-C9 | 1.430 |
| C9-C10 | 1.510 |
| C10:N11 | 1.335 |
| N11:C12 | 1.323 |
| C12:C13 | 1.392 |
| C13:N14 | 1.328 |
| N14:N15 | 1.328 |
| C9-C16 | 1.521 |
| C16-O17 | 1.434 |
| C16-Si18 | 1.907 |
| Si18-C19 | 1.866 |
| Si18-C20 | 1.868 |
| Si18-C21 | 1.865 |
| C5:S22 | 1.720 |
| S22:C2 | 1.717 |
| N15:C10 | 1.332 |

| angle | value (degrees) |
| --- | --- |
| C1-C2-C3 | 127.9 |
| C1-C2-S22 | 121.1 |
| C3-C2-S22 | 111.0 |
| C2-C3-C4 | 113.1 |
| C3-C4-C5 | 112.3 |
| C4-C5-C6 | 125.6 |
| C4-C5-S22 | 111.5 |
| C6-C5-S22 | 123.0 |
| C5-C6-O7 | 124.9 |
| C5-C6-O8 | 111.5 |
| O7-C6-O8 | 123.6 |
| C6-O8-C9 | 115.4 |
| O8-C9-C10 | 110.7 |
| O8-C9-C16 | 106.5 |

## Cc1ccc(C(=O)O[C@@H](c2nccnn2)[C@H](O)[Si](C)(C)C)s1

| bond | length (Å) |
| --- | --- |
| C1-C2 | 1.495 |
| C2:C3 | 1.371 |
| C3:C4 | 1.415 |
| C4:C5 | 1.370 |
| C5-C6 | 1.463 |
| C6=O7 | 1.205 |
| C6-O8 | 1.354 |
| O8-C9 | 1.424 |
| C9-C10 | 1.515 |
| C10:N11 | 1.338 |
| N11:C12 | 1.321 |
| C12:C13 | 1.394 |
| C13:N14 | 1.326 |
| N14:N15 | 1.329 |
| C9-C16 | 1.532 |
| C16-O17 | 1.426 |
| C16-Si18 | 1.910 |
| Si18-C19 | 1.866 |
| Si18-C20 | 1.863 |
| Si18-C21 | 1.866 |
| C5:S22 | 1.720 |
| S22:C2 | 1.717 |
| N15:C10 | 1.334 |

| angle | value (degrees) |
| --- | --- |
| C1-C2-C3 | 127.8 |
| C1-C2-S22 | 121.1 |
| C3-C2-S22 | 111.1 |
| C2-C3-C4 | 113.0 |
| C3-C4-C5 | 112.3 |
| C4-C5-C6 | 125.2 |
| C4-C5-S22 | 111.5 |
| C6-C5-S22 | 123.3 |
| C5-C6-O7 | 124.6 |
| C5-C6-O8 | 111.7 |
| O7-C6-O8 | 123.6 |
| C6-O8-C9 | 114.9 |
| O8-C9-C10 | 109.4 |
| O8-C9-C16 | 108.0 |

## C#CCCC(=O)/C=C\[Si](C)(C)C

| bond | length (Å) |
| --- | --- |
| C1#C2 | 1.205 |
| C2-C3 | 1.461 |
| C3-C4 | 1.523 |
| C4-C5 | 1.509 |
| C5=O6 | 1.217 |
| C5-C7 | 1.483 |
| C7=C8 | 1.343 |
| C8-Si9 | 1.890 |
| Si9-C10 | 1.873 |
| Si9-C11 | 1.865 |
| Si9-C12 | 1.864 |

| angle | value (degrees) |
| --- | --- |
| C1-C2-C3 | 178.7 |
| C2-C3-C4 | 111.7 |
| C3-C4-C5 | 112.6 |
| C4-C5-O6 | 121.7 |
| C4-C5-C7 | 116.4 |
| O6-C5-C7 | 121.9 |
| C5-C7-C8 | 123.0 |
| C7-C8-Si9 | 130.3 |
| C8-Si9-C10 | 103.5 |
| C8-Si9-C11 | 111.8 |
| C8-Si9-C12 | 112.4 |
| C10-Si9-C11 | 107.8 |
| C10-Si9-C12 | 108.0 |
| C11-Si9-C12 | 112.8 |